# Bond dissociation enthalpy by substituent (calculated, gas phase, 298.15 K, from a machine-learned potential, ±0.02 eV)

substituent: molecule | product | bond dissociation enthalpy (eV)
4-cyanophenyl: C=CC(N=C=O)c1ccc(C#N)cc1 | C=C[CH]c1ccc(C#N)cc1 + [N]=C=O | 2.950
acetyl: C=CC(N=C=O)C(C)=O | C=C[CH]C(C)=O + [N]=C=O | 3.123
isopropenyl: C=CC(N=C=O)C(=C)C | C=C[CH]C(=C)C + [N]=C=O | 2.957
cyclobutyl: C=CC(N=C=O)C1CCC1 | C=C[CH]C1CCC1 + [N]=C=O | 3.409
chloro: C=CC(Cl)N=C=O | C=C[CH]Cl + [N]=C=O | 3.232
propynyl: C=CC(C#CC)N=C=O | C=C[CH]C#CC + [N]=C=O | 2.911
fluoro: C=CC(F)N=C=O | C=C[CH]F + [N]=C=O | 3.426
hydroxymethyl: C=CC(CO)N=C=O | C=C[CH]CO + [N]=C=O | 3.460
methoxycarbonyl: C=CC(N=C=O)C(=O)OC | C=C[CH]C(=O)OC + [N]=C=O | 3.125
formyl: C=CC(C=O)N=C=O | C=C[CH]C=O + [N]=C=O | 3.080
tert-butyl: C=CC(N=C=O)C(C)(C)C | C=C[CH]C(C)(C)C + [N]=C=O | 3.383
2-oxopropyl: C=CC(CC(C)=O)N=C=O | C=C[CH]CC(C)=O + [N]=C=O | 3.377
methylthio: C=CC(N=C=O)SC | C=C[CH]SC + [N]=C=O | 3.182
2-hydroxyethyl: C=CC(CCO)N=C=O | C=C[CH]CCO + [N]=C=O | 3.393
isopropyl: C=CC(N=C=O)C(C)C | C=C[CH]C(C)C + [N]=C=O | 3.385
4-pyridyl: C=CC(N=C=O)c1ccncc1 | C=C[CH]c1ccncc1 + [N]=C=O | 2.984
2-furyl: C=CC(N=C=O)c1ccco1 | C=C[CH]c1ccco1 + [N]=C=O | 2.839
chloromethyl: C=CC(CCl)N=C=O | C=C[CH]CCl + [N]=C=O | 3.381
phenoxy: C=CC(N=C=O)Oc1ccccc1 | C=C[CH]Oc1ccccc1 + [N]=C=O | 3.321
dimethylamino: C=CC(N=C=O)N(C)C | C=C[CH]N(C)C + [N]=C=O | 3.238
4-fluorophenyl: C=CC(N=C=O)c1ccc(F)cc1 | C=C[CH]c1ccc(F)cc1 + [N]=C=O | 3.013
dimethylphosphino: C=CC(N=C=O)P(C)C | C=C[CH]P(C)C + [N]=C=O | 3.286
cyanomethyl: C=CC(CC#N)N=C=O | C=C[CH]CC#N + [N]=C=O | 3.347
difluoromethyl: C=CC(N=C=O)C(F)F | C=C[CH]C(F)F + [N]=C=O | 3.367
carboxymethyl: C=CC(CC(=O)O)N=C=O | C=C[CH]CC(=O)O + [N]=C=O | 3.347
benzyl: C=CC(Cc1ccccc1)N=C=O | C=C[CH]Cc1ccccc1 + [N]=C=O | 3.433
4-nitrophenyl: C=CC(N=C=O)c1ccc([N+](=O)[O-])cc1 | C=C[CH]c1ccc([N+](=O)[O-])cc1 + [N]=C=O | 2.957
silyl: C=CC([SiH3])N=C=O | C=C[CH][SiH3] + [N]=C=O | 3.177
acetoxy: C=CC(N=C=O)OC(C)=O | C=C[CH]OC(C)=O + [N]=C=O | 3.365
4-(trifluoromethyl)phenyl: C=CC(N=C=O)c1ccc(C(F)(F)F)cc1 | C=C[CH]c1ccc(C(F)(F)F)cc1 + [N]=C=O | 2.989
acetamido: C=CC(N=C=O)NC(C)=O | C=C[CH]NC(C)=O + [N]=C=O | 3.188
bromo: C=CC(Br)N=C=O | C=C[CH]Br + [N]=C=O | 3.280
methoxymethyl: C=CC(COC)N=C=O | C=C[CH]COC + [N]=C=O | 3.460
aminomethyl: C=CC(CN)N=C=O | C=C[CH]CN + [N]=C=O | 3.439
fluoromethyl: C=CC(CF)N=C=O | C=C[CH]CF + [N]=C=O | 3.378
methoxy: C=CC(N=C=O)OC | C=C[CH]OC + [N]=C=O | 3.313
mercapto: C=CC(S)N=C=O | C=C[CH]S + [N]=C=O | 3.162
methyl: C=CC(C)N=C=O | C=C[CH]C + [N]=C=O | 3.345
cyclopropyl: C=CC(N=C=O)C1CC1 | C=C[CH]C1CC1 + [N]=C=O | 3.327
4-methylphenyl: C=CC(N=C=O)c1ccc(C)cc1 | C=C[CH]c1ccc(C)cc1 + [N]=C=O | 3.019

methyl: Cc1ccc2nc(Br)[nH]c2c1 | Cc1[c]cc2nc(Br)[nH]c2c1 + [H] | 4.896
phenyl: Brc1nc2ccc(-c3ccccc3)cc2[nH]1 | Brc1nc2c[c]c(-c3ccccc3)cc2[nH]1 + [H] | 4.900
cyano: N#Cc1ccc2nc(Br)[nH]c2c1 | N#Cc1[c]cc2nc(Br)[nH]c2c1 + [H] | 4.986
amino: Nc1ccc2nc(Br)[nH]c2c1 | Nc1[c]cc2nc(Br)[nH]c2c1 + [H] | 4.928
vinyl: C=Cc1ccc2nc(Br)[nH]c2c1 | C=Cc1[c]cc2nc(Br)[nH]c2c1 + [H] | 4.881
ethyl: CCc1ccc2nc(Br)[nH]c2c1 | CCc1[c]cc2nc(Br)[nH]c2c1 + [H] | 4.902
methoxy: COc1ccc2nc(Br)[nH]c2c1 | COc1[c]cc2nc(Br)[nH]c2c1 + [H] | 4.909
methylsulfonyl: CS(=O)(=O)c1ccc2nc(Br)[nH]c2c1 | CS(=O)(=O)c1[c]cc2nc(Br)[nH]c2c1 + [H] | 4.974
ethynyl: C#Cc1ccc2nc(Br)[nH]c2c1 | C#Cc1[c]cc2nc(Br)[nH]c2c1 + [H] | 4.962
isopropyl: CC(C)c1ccc2nc(Br)[nH]c2c1 | CC(C)c1[c]cc2nc(Br)[nH]c2c1 + [H] | 4.876
chloro: Clc1ccc2nc(Br)[nH]c2c1 | Clc1[c]cc2nc(Br)[nH]c2c1 + [H] | 4.981
hydroxymethyl: OCc1ccc2nc(Br)[nH]c2c1 | OCc1[c]cc2nc(Br)[nH]c2c1 + [H] | 4.904
tert-butyl: CC(C)(C)c1ccc2nc(Br)[nH]c2c1 | CC(C)(C)c1[c]cc2nc(Br)[nH]c2c1 + [H] | 4.846
fluoro: Fc1ccc2nc(Br)[nH]c2c1 | Fc1[c]cc2nc(Br)[nH]c2c1 + [H] | 5.014
nitro: O=[N+]([O-])c1ccc2nc(Br)[nH]c2c1 | O=[N+]([O-])c1[c]cc2nc(Br)[nH]c2c1 + [H] | 5.023
carboxy: O=C(O)c1ccc2nc(Br)[nH]c2c1 | O=C(O)c1[c]cc2nc(Br)[nH]c2c1 + [H] | 4.956
hydroxy: Oc1ccc2nc(Br)[nH]c2c1 | Oc1[c]cc2nc(Br)[nH]c2c1 + [H] | 4.930
acetamido: CC(=O)Nc1ccc2nc(Br)[nH]c2c1 | CC(=O)Nc1[c]cc2nc(Br)[nH]c2c1 + [H] | 4.917
methoxycarbonyl: COC(=O)c1ccc2nc(Br)[nH]c2c1 | COC(=O)c1[c]cc2nc(Br)[nH]c2c1 + [H] | 4.949
benzyl: Brc1nc2ccc(Cc3ccccc3)cc2[nH]1 | Brc1nc2c[c]c(Cc3ccccc3)cc2[nH]1 + [H] | 4.899
acetoxy: CC(=O)Oc1ccc2nc(Br)[nH]c2c1 | CC(=O)Oc1[c]cc2nc(Br)[nH]c2c1 + [H] | 4.992
carbamoyl: NC(=O)c1ccc2nc(Br)[nH]c2c1 | NC(=O)c1[c]cc2nc(Br)[nH]c2c1 + [H] | 4.821
bromo: Brc1ccc2nc(Br)[nH]c2c1 | Brc1[c]cc2nc(Br)[nH]c2c1 + [H] | 4.962
trifluoromethyl: FC(F)(F)c1ccc2nc(Br)[nH]c2c1 | FC(F)(F)c1[c]cc2nc(Br)[nH]c2c1 + [H] | 4.964
methylthio: CSc1ccc2nc(Br)[nH]c2c1 | CSc1[c]cc2nc(Br)[nH]c2c1 + [H] | 4.871
acetyl: CC(=O)c1ccc2nc(Br)[nH]c2c1 | CC(=O)c1[c]cc2nc(Br)[nH]c2c1 + [H] | 4.870
cyclopropyl: Brc1nc2ccc(C3CC3)cc2[nH]1 | Brc1nc2c[c]c(C3CC3)cc2[nH]1 + [H] | 4.878
dimethylamino: CN(C)c1ccc2nc(Br)[nH]c2c1 | CN(C)c1[c]cc2nc(Br)[nH]c2c1 + [H] | 4.831
mercapto: Sc1ccc2nc(Br)[nH]c2c1 | Sc1[c]cc2nc(Br)[nH]c2c1 + [H] | 4.911
aminomethyl: NCc1ccc2nc(Br)[nH]c2c1 | NCc1[c]cc2nc(Br)[nH]c2c1 + [H] | 4.900
formyl: O=Cc1ccc2nc(Br)[nH]c2c1 | O=Cc1[c]cc2nc(Br)[nH]c2c1 + [H] | 4.939
H: Brc1nc2ccccc2[nH]1 | Brc1nc2c[c]ccc2[nH]1 + [H] | 4.909